Enthalpies of isomers (calculated, gas phase, 298.15 K)

C6H12BNO2S (±0.9 kJ/mol)

isomer: ΔH relative to the lowest isomer listed (kJ/mol)
C=C[C@H](N/C=C/SC)B(O)O: 4.4
C=C[C@H](N/C=C\SC)B(O)O: 0.0

C7H15N3O2 (±0.9 kJ/mol)

CN(C)CNC(=O)[C@H](N)[C@@H]1CO1: 0.4
CN(C)CNC(=O)[C@H](N)[C@H]1CO1: 0.0

C12H13F2N5O2 (±1.3 kJ/mol)

OCc1cncc(CN(/C(=N\O)c2cnc[nH]2)C(F)F)c1: 0.5
OCc1cncc(CN(/C(=N/O)c2cnc[nH]2)C(F)F)c1: 0.0

C7H12O4 (±2 kJ/mol)

COC(=O)[C@H](C=O)CCCO: 124.9
CC(=O)O[C@H](C=O)CCCO: 114.9
O=C[C@H](CCCO)CC(=O)O: 81.3
CC(=O)[C@H](CCCO)C(=O)O: 55.4
CC(=O)CC[C@H](CO)C(=O)O: 48.5
CC[C@H](CC(=O)OC)C(=O)O: 9.2
CCC[C@H](OC(C)=O)C(=O)O: 2.0
CC[C@H](COC(C)=O)C(=O)O: 0.0

C10H8F3NO (±1 kJ/mol)

O=C(/C=C\c1ccncc1)CC(F)(F)F: 19.9
O=C(/C=C/c1ccncc1)CC(F)(F)F: 0.0

C13H23N (±1 kJ/mol)

C=C[C@H](N/C=C\C(C)(C)C)C1CCC1: 7.3
C=C[C@H](N/C=C/C(C)(C)C)C1CCC1: 0.0

C8H13Br2FS (±0.9 kJ/mol)

C[C@H](Br)[C@@]1(C)CC[C@H](F)S[C@H]1Br: 7.1
C[C@H](Br)[C@]1(C)CC[C@@H](F)S[C@H]1Br: 3.1
C[C@H](Br)[C@]1(C)CC[C@H](F)S[C@@H]1Br: 2.5
C[C@H](Br)[C@]1(C)CC[C@H](F)S[C@H]1Br: 0.0

C4H9NO4S2 (±2 kJ/mol)

C[S@](=O)C[C@@H](N=O)S(C)(=O)=O: 361.2
C[S@](=O)C/C(=N\O)S(C)(=O)=O: 282.3
CS(=O)(=O)/C=N/CS(C)(=O)=O: 170.9
COC(=O)CNS(=O)(=O)CS: 33.4
CS(=O)(=O)COC(=O)NCS: 16.4
CS(=O)(=O)CNC(=O)OCS: 0.0